## Conformers, computed (isolated molecules, atoms numbered as in the SMILES, hydrogens last, from a machine-learned potential, ±0.1 kcal/mol)

### O=C(/C=C/CBr)CBr

conformer: shape | energy above the lowest (kcal/mol)
1: O1-C2-C3-C4 2°; C3-C4-C5-Br6 -115°; O1-C2-C7-Br8 118° | 0.00
2: O1-C2-C3-C4 -179°; C3-C4-C5-Br6 -116°; O1-C2-C7-Br8 -107° | 0.07
3: O1-C2-C3-C4 1°; C3-C4-C5-Br6 2°; O1-C2-C7-Br8 -119° | 0.48
4: O1-C2-C3-C4 178°; C3-C4-C5-Br6 -117°; O1-C2-C7-Br8 0° | 1.73
5: O1-C2-C3-C4 -180°; C3-C4-C5-Br6 1°; O1-C2-C7-Br8 0° | 3.05

### O=C(/C=C\CBr)CBr

1: O1-C2-C3-C4 -14°; C3-C4-C5-Br6 -120°; O1-C2-C7-Br8 -112° | 0.00
2: O1-C2-C3-C4 -7°; C3-C4-C5-Br6 -121°; O1-C2-C7-Br8 -114° | 0.01
3: O1-C2-C3-C4 -14°; C3-C4-C5-Br6 -127°; O1-C2-C7-Br8 121° | 0.13
4: O1-C2-C3-C4 -179°; C3-C4-C5-Br6 -95°; O1-C2-C7-Br8 96° | 2.08

### O=C(/C=C/CBr)CC(F)(F)F

1: O1-C2-C3-C4 178°; C3-C4-C5-Br6 -117°; O1-C2-C7-C8 -92°; C2-C7-C8-F9 -63° | 0.00
2: O1-C2-C3-C4 0°; C3-C4-C5-Br6 115°; O1-C2-C7-C8 -109°; C2-C7-C8-F9 56° | 0.12
3: O1-C2-C3-C4 -3°; C3-C4-C5-Br6 115°; O1-C2-C7-C8 110°; C2-C7-C8-F9 65° | 0.31
4: O1-C2-C3-C4 -176°; C3-C4-C5-Br6 118°; O1-C2-C7-C8 -94°; C2-C7-C8-F9 -63° | 0.41
5: O1-C2-C3-C4 177°; C3-C4-C5-Br6 -117°; O1-C2-C7-C8 2°; C2-C7-C8-F9 60° | 0.46

### O=C(/C=C\CBr)CC(F)(F)F

1: O1-C2-C3-C4 -14°; C3-C4-C5-Br6 -121°; O1-C2-C7-C8 -103°; C2-C7-C8-F9 177° | 0.00
2: O1-C2-C3-C4 7°; C3-C4-C5-Br6 116°; O1-C2-C7-C8 105°; C2-C7-C8-F9 -175° | 0.04
3: O1-C2-C3-C4 -18°; C3-C4-C5-Br6 -129°; O1-C2-C7-C8 113°; C2-C7-C8-F9 -55° | 0.05
4: O1-C2-C3-C4 -15°; C3-C4-C5-Br6 -121°; O1-C2-C7-C8 2°; C2-C7-C8-F9 61° | 0.44

### O=C(/C=C\CBr)CCc1ccccc1

1: O1-C2-C3-C4 22°; C3-C4-C5-Br6 134°; O1-C2-C7-C8 -71°; C2-C7-C8-C9 -59°; C7-C8-C9-C10 -78° | 0.00
2: O1-C2-C3-C4 -30°; C3-C4-C5-Br6 -129°; O1-C2-C7-C8 49°; C2-C7-C8-C9 64°; C7-C8-C9-C10 -95° | 0.14
3: O1-C2-C3-C4 17°; C3-C4-C5-Br6 128°; O1-C2-C7-C8 0°; C2-C7-C8-C9 180°; C7-C8-C9-C10 -91° | 0.33
4: O1-C2-C3-C4 -24°; C3-C4-C5-Br6 -125°; O1-C2-C7-C8 -77°; C2-C7-C8-C9 -62°; C7-C8-C9-C10 -80° | 0.51

### O=C(/C=C/CBr)CCl

1: O1-C2-C3-C4 -1°; C3-C4-C5-Br6 115°; O1-C2-C7-Cl8 -129° | 0.00
2: O1-C2-C3-C4 -177°; C3-C4-C5-Br6 -116°; O1-C2-C7-Cl8 -111° | 0.17
3: O1-C2-C3-C4 3°; C3-C4-C5-Br6 3°; O1-C2-C7-Cl8 -128° | 0.53
4: O1-C2-C3-C4 174°; C3-C4-C5-Br6 -118°; O1-C2-C7-Cl8 113° | 0.54
5: O1-C2-C3-C4 177°; C3-C4-C5-Br6 -117°; O1-C2-C7-Cl8 1° | 1.29